Calculated conformers (gas phase, atoms numbered as in the SMILES, hydrogens last, from a machine-learned potential, ±0.004 eV)

C[C@H](Br)Oc1cccc([C@@H](O)c2c[nH]nn2)c1:

conformer	shape	relative energy (eV)
1	C1-C2-O4-C5 -165°; C2-O4-C5-C6 178°; C8-C9-C10-O11 156°; C9-C10-O11-H26 161°; C9-C10-C12-C13 14°; hydrogen bond O11-H···N16 2.30 Å	0.000
2	C1-C2-O4-C5 -165°; C2-O4-C5-C6 -1°; C8-C9-C10-O11 -29°; C9-C10-O11-H26 161°; C9-C10-C12-C13 14°	0.011
3	C1-C2-O4-C5 -166°; C2-O4-C5-C6 177°; C8-C9-C10-O11 148°; C9-C10-O11-H26 -49°; C9-C10-C12-C13 -111°	0.034
4	C1-C2-O4-C5 -165°; C2-O4-C5-C6 -3°; C8-C9-C10-O11 157°; C9-C10-O11-H26 -54°; C9-C10-C12-C13 -104°	0.060
5	C1-C2-O4-C5 -165°; C2-O4-C5-C6 178°; C8-C9-C10-O11 -172°; C9-C10-O11-H26 -174°; C9-C10-C12-C13 -77°	0.066

C[C@H](Br)c1cc(S(C)(=O)=O)cnn1:

conformer	shape	relative energy (eV)
1	C1-C2-C4-C5 62°; C5-C6-S7-C8 92°	0.000
2	C1-C2-C4-C5 -166°; C5-C6-S7-C8 -94°	0.023
3	C1-C2-C4-C5 62°; C5-C6-S7-C8 -99°	0.028

C[C@H](Br)c1cc(S(N)(=O)=O)ncn1:

conformer	shape	relative energy (eV)
1	C1-C2-C4-C5 61°; C5-C6-S7-N8 125°; C6-S7-N8-H19 -124°	0.000
2	C1-C2-C4-C5 -147°; C5-C6-S7-N8 -124°; C6-S7-N8-H19 121°	0.003
3	C1-C2-C4-C5 -152°; C5-C6-S7-N8 -124°; C6-S7-N8-H19 121°	0.003
4	C1-C2-C4-C5 57°; C5-C6-S7-N8 -125°; C6-S7-N8-H19 124°	0.010

C[C@H](C#C[C@]1(Cl)CCOC1)Cc1cncc2nccnc12:

conformer	shape	relative energy (eV)
1	C1-C2-C11-C12 179°; C2-C11-C12-C13 -101°	0.000
2	C1-C2-C11-C12 178°; C2-C11-C12-C13 -102°	0.001
3	C1-C2-C11-C12 -179°; C2-C11-C12-C13 -100°	0.003
4	C1-C2-C11-C12 179°; C2-C11-C12-C13 -103°	0.019
5	C1-C2-C11-C12 67°; C2-C11-C12-C13 -85°	0.019